# Conformers of COC[C@H](O)/C=C\CF, calculated (isolated molecules, atoms numbered as in the SMILES, hydrogens last, ±0.004 eV)

| conformer | shape | energy above the lowest (eV) |
| --- | --- | --- |
| 1 | C1-O2-C3-C4 173°; O2-C3-C4-O5 -57°; C3-C4-O5-H16 46°; C3-C4-C6-C7 -88°; C6-C7-C8-F9 -132°; hydrogen bond O5-H···O2 2.22 Å | 0.000 |
| 2 | C1-O2-C3-C4 175°; O2-C3-C4-O5 -57°; C3-C4-O5-H16 46°; C3-C4-C6-C7 105°; C6-C7-C8-F9 -166°; hydrogen bond O5-H···O2 2.23 Å | 0.002 |
| 3 | C1-O2-C3-C4 177°; O2-C3-C4-O5 -56°; C3-C4-O5-H16 46°; C3-C4-C6-C7 -92°; C6-C7-C8-F9 28°; hydrogen bond O5-H···O2 2.20 Å | 0.022 |
| 4 | C1-O2-C3-C4 -174°; O2-C3-C4-O5 62°; C3-C4-O5-H16 -53°; C3-C4-C6-C7 179°; C6-C7-C8-F9 142° | 0.034 |
| 5 | C1-O2-C3-C4 -82°; O2-C3-C4-O5 -53°; C3-C4-O5-H16 39°; C3-C4-C6-C7 -92°; C6-C7-C8-F9 26°; hydrogen bond O5-H···O2 2.19 Å | 0.044 |